# Calculated conformers (gas phase, atoms numbered as in the SMILES, hydrogens last, ±0.1 kcal/mol)

## C[Si](C)(C)/N=C\C=C\Br

conformer	shape	energy above the lowest (kcal/mol)
1	C1-Si2-N5-C6 -180°; N5-C6-C7-C8 -180°	0.00
2	C1-Si2-N5-C6 -141°; N5-C6-C7-C8 -41°	3.33

## C[Si](C)(C)/N=C\C=C/C1CC1

conformer	shape	energy above the lowest (kcal/mol)
1	C1-Si2-N5-C6 -61°; N5-C6-C7-C8 180°; C7-C8-C9-C10 147°	0.00
2	C1-Si2-N5-C6 -62°; N5-C6-C7-C8 -177°; C7-C8-C9-C10 122°	2.51
3	C1-Si2-N5-C6 62°; N5-C6-C7-C8 179°; C7-C8-C9-C10 59°	2.53
4	C1-Si2-N5-C6 -62°; N5-C6-C7-C8 180°; C7-C8-C9-C10 -36°	3.43

## C[Si](C)(C)/N=C/C=C\N

conformer	shape	energy above the lowest (kcal/mol)
1	C1-Si2-N5-C6 -121°; N5-C6-C7-C8 0°; C7-C8-N9-H22 0°; hydrogen bond N9-H···N5 1.95 Å	0.00
2	C1-Si2-N5-C6 -120°; N5-C6-C7-C8 180°; C7-C8-N9-H22 158°	6.87